# Calculated acidities (isolated molecules, 298.15 K, ±2 kJ/mol)

## CC1CCCC1O

ion formed: atom | deprotonation enthalpy (kJ/mol)
- CC1CCCC1[O-]: O | 1562.0

## CC1CCCC1[N+](=O)[O-]

- CC1CCC[C-]1[N+](=O)[O-]: C | 1484.8

## CCC1CCCC1C(=O)O

- CCC1CCCC1C(=O)[O-]: O | 1439.7
- CCC1CCC[C-]1C(=O)O: C | 1537.0

## CCC1CCCC1C(C)=O

- [CH2-]C(=O)C1CCCC1CC: C | 1527.5
- CCC1CCC[C-]1C(C)=O: C | 1532.0